Computed positions (Å) and forces (kcal/mol/Å, ±0.2), a distorted molecule. Atoms in the order of the SMILES, hydrogens last

CS/C=N\O:

Energy above the relaxed shape: 4.8 kcal/mol

10
positions, forces
C -0.182 -1.066 -1.559 -45.2 11.2 21.2
S 0.308 -0.890 0.149 11.9 -27.8 7.0
C -0.064 0.732 0.380 -28.0 79.2 3.1
N 0.076 1.448 1.466 4.5 -36.9 -24.3
O 0.659 0.597 2.439 -0.6 16.1 15.5
H -1.259 -0.841 -1.688 13.6 -4.0 2.9
H 0.372 -0.452 -2.189 23.8 23.6 -23.2
H -0.016 -2.072 -1.801 5.0 -32.0 -9.0
H -0.553 1.330 -0.441 14.9 -19.9 17.8
H 0.705 1.177 3.218 0.2 -9.5 -11.1